**Reaction enthalpies from bond strengths (calculated, isolated molecules, 298.15 K, bond dissociation enthalpies in kJ/mol, ±2 kJ/mol)**

C=CC(=C)O + chlorine (ClCl) → hydrogen chloride (Cl) + C=C(O)C=CCl
Broken: H-C in C=CC(=C)O 466, Cl-Cl in chlorine (ClCl) 242
Formed: H-Cl in hydrogen chloride (Cl) 431, C-Cl in C=C(O)C=CCl 398
ΔH = 708 - 829 = -121 kJ/mol

CC(=O)NCOP(=O)(O)O + water (O) → methanol (CO) + O=CNCOP(=O)(O)O
Broken: C-C in CC(=O)NCOP(=O)(O)O 387, O-H in water (O) 496
Formed: C-O in methanol (CO) 384, C-H in O=CNCOP(=O)(O)O 407
ΔH = 883 - 791 = 92 kJ/mol

Oc1cccc(O)c1 + water (O) → hydrogen peroxide (OO) + phenol (Oc1ccccc1)
Broken: O-C in Oc1cccc(O)c1 467, O-H in water (O) 496
Formed: O-O in hydrogen peroxide (OO) 210, C-H in phenol (Oc1ccccc1) 471
ΔH = 963 - 681 = 282 kJ/mol

OCN1CCN=N1 + hydrogen ([H][H]) → C1CNN=N1 + methanol (CO)
Broken: N-C in OCN1CCN=N1 337, H-H in hydrogen ([H][H]) 435
Formed: N-H in C1CNN=N1 385, C-H in methanol (CO) 402
ΔH = 772 - 787 = -15 kJ/mol

CC(=O)OCC(=O)Nc1cccc(C(C)C)c1 + water (O) → CC(=O)OCC(=O)Nc1cccc(C(C)O)c1 + methane (C)
Broken: C-C in CC(=O)OCC(=O)Nc1cccc(C(C)C)c1 323, O-H in water (O) 496
Formed: C-O in CC(=O)OCC(=O)Nc1cccc(C(C)O)c1 351, C-H in methane (C) 438
ΔH = 819 - 789 = 30 kJ/mol